# Tautomers (calculated, gas phase, 298.15 K, ±0.4 to 1 kcal/mol)

tautomer A: tautomer B, ΔH (A to B) (kcal/mol), ΔG (A to B) (kcal/mol)
- COc1ccc2nc(F)[nH]c2c1: COc1ccc2[nH]c(F)nc2c1, -0.3, -0.3
- O=C(O)c1cc2cccc(C(F)(F)F)c2[nH]1: O=C(O)C1C=c2cccc(C(F)(F)F)c2=N1, 34.2, 34.0
- O=C(O)c1cc2cccc(C(F)(F)F)c2[nH]1: OC(O)=C1C=c2cccc(C(F)(F)F)c2=N1, 31.4, 31.6
- CN(C)c1cc(N)no1: CN(C)c1cc(=N)[nH]o1, 17.4, 17.5
- C=COC(C=CF)C(=O)OC: C=COC(C=CF)=C(O)OC, 20.0, 19.8
- C=CC=C(C=O)C(=O)CCl: C=CC=C(C=O)C(O)=CCl, 6.2, 6.4
- N#CN1CC(C(=O)O)CC1=O: N#CN1CC(=C(O)O)C=C1O, 43.6, 42.8
- N#CN1CC(C(=O)O)CC1=O: N#CN1CC(C(=O)O)C=C1O, 22.2, 22.1
- N#CN1CC(C(=O)O)CC1=O: N#CN1CC(=C(O)O)CC1=O, 23.2, 22.5
- ON=Cc1cn[nH]c1: O=NCc1cn[nH]c1, 19.5, 18.5
- ON=Cc1cn[nH]c1: ONC=C1C=NN=C1, 30.5, 30.1
- C[Si](C)(C)c1ccc(SC2(C(=O)NCSc3cnccn3)CO2)[nH]1: C[Si](C)(C)c1ccc(SC2(C(O)=NCSc3cnccn3)CO2)[nH]1, 15.7, 16.1